# Calculated enthalpies of homolysis (gas phase, 298.15 K, ±0.5 kcal/mol)

## C=CCC(=O)S

| bond | radicals formed | enthalpy of homolysis (kcal/mol) |
| --- | --- | --- |
| C-C | [CH2]C=C (allyl radical) + O=[C]S | 66.0 |
| C-S | C=CC[C]=O + [SH] (sulfanyl radical) | 74.0 |
| C-H | C=C[CH]C(=O)S + [H] (hydrogen atom) | 80.6 |
| S-H | C=CCC(=O)[S] + [H] (hydrogen atom) | 88.7 |
| C-C | [CH]=C (vinyl radical) + [CH2]C(=O)S | 95.0 |
| C-H | C=[C]CC(=O)S + [H] (hydrogen atom) | 108.7 |
| C-H | [CH]=CCC(=O)S + [H] (hydrogen atom) | 111.2 |

## COC(=O)c1cc(Br)no1

| bond | radicals formed | enthalpy of homolysis (kcal/mol) |
| --- | --- | --- |
| C-Br | COC(=O)c1c[c]no1 + [Br] (bromine atom) | 83.2 |
| C-O | [CH3] (methyl radical) + [O]C(=O)c1cc(Br)no1 | 91.0 |
| C-H | [CH2]OC(=O)c1cc(Br)no1 + [H] (hydrogen atom) | 99.9 |
| C-O | C[O] (methoxy radical) + O=[C]c1cc(Br)no1 | 101.7 |
| C-C | CO[C]=O + Brc1c[c]on1 | 109.7 |
| C-H | COC(=O)c1[c]c(Br)no1 + [H] (hydrogen atom) | 123.6 |

## CC(=O)c1ccc([N+](=O)[O-])o1

| bond | radicals formed | enthalpy of homolysis (kcal/mol) |
| --- | --- | --- |
| C-N | CC(=O)c1cc[c]o1 + O=[N+][O-] | 74.1 |
| C-C | [CH3] (methyl radical) + O=[C]c1ccc([N+](=O)[O-])o1 | 88.9 |
| C-H | [CH2]C(=O)c1ccc([N+](=O)[O-])o1 + [H] (hydrogen atom) | 95.9 |
| C-C | C[C]=O (acetyl radical) + O=[N+]([O-])c1cc[c]o1 | 106.4 |
| C-H | CC(=O)c1[c]cc([N+](=O)[O-])o1 + [H] (hydrogen atom) | 121.8 |
| C-H | CC(=O)c1c[c]c([N+](=O)[O-])o1 + [H] (hydrogen atom) | 122.2 |

## CC(=O)CC=NCC(C)(C)C

| bond | radicals formed | enthalpy of homolysis (kcal/mol) |
| --- | --- | --- |
| C-C | C[C]=O (acetyl radical) + [CH2]C=NCC(C)(C)C | 71.8 |
| C-C | [CH2]N=CCC(C)=O + C[C](C)C (tert-butyl radical) | 76.1 |
| C-N | CC(=O)CC=[N] + [CH2]C(C)(C)C | 77.1 |
| C-C | [CH2]C(C)=O + [CH]=NCC(C)(C)C | 83.9 |
| C-H | CC(=O)[CH]C=NCC(C)(C)C + [H] (hydrogen atom) | 84.6 |
| C-C | [CH3] (methyl radical) + CC(C)(C)CN=CC[C]=O | 84.7 |
| C-H | CC(=O)CC=N[CH]C(C)(C)C + [H] (hydrogen atom) | 86.9 |
| C-C | C[C](C)CN=CCC(C)=O + [CH3] (methyl radical) | 88.1 |
| C-H | [CH2]C(=O)CC=NCC(C)(C)C + [H] (hydrogen atom) | 96.1 |
| C-H | CC(=O)C[C]=NCC(C)(C)C + [H] (hydrogen atom) | 96.4 |
| C-H | [CH2]C(C)(C)CN=CCC(C)=O + [H] (hydrogen atom) | 102.7 |

## C=Cc1c[nH]c2cc(S(C)(=O)=O)ccc12

| bond | radicals formed | enthalpy of homolysis (kcal/mol) |
| --- | --- | --- |
| C-S | C=Cc1c[nH]c2cc([S](=O)=O)ccc12 + [CH3] (methyl radical) | 71.6 |
| C-S | C=Cc1c[nH]c2c[c]ccc12 + C[S](=O)=O | 84.8 |
| N-H | C=CC1=C[N]c2cc(S(C)(=O)=O)ccc21 + [H] (hydrogen atom) | 87.8 |
| C-H | C=[C]c1c[nH]c2cc(S(C)(=O)=O)ccc12 + [H] (hydrogen atom) | 103.5 |
| C-H | [CH2]S(=O)(=O)c1ccc2c(C=C)c[nH]c2c1 + [H] (hydrogen atom) | 104.1 |
| C-H | [CH]=Cc1c[nH]c2cc(S(C)(=O)=O)ccc12 + [H] (hydrogen atom) | 110.3 |
| C-H | C=Cc1c[nH]c2cc(S(C)(=O)=O)c[c]c12 + [H] (hydrogen atom) | 112.1 |
| C-H | C=Cc1c[nH]c2cc(S(C)(=O)=O)[c]cc12 + [H] (hydrogen atom) | 114.6 |
| C-H | C=Cc1c[nH]c2[c]c(S(C)(=O)=O)ccc12 + [H] (hydrogen atom) | 115.5 |
| C-H | C=Cc1[c][nH]c2cc(S(C)(=O)=O)ccc12 + [H] (hydrogen atom) | 119.6 |
| C-C | [CH]=C (vinyl radical) + CS(=O)(=O)c1ccc2[c]c[nH]c2c1 | 123.6 |

## CC(=O)NC1CC(=O)N(O)C1

| bond | radicals formed | enthalpy of homolysis (kcal/mol) |
| --- | --- | --- |
| N-O | CC(=O)NC1C[N]C(=O)C1 + [OH] (hydroxyl radical) | 69.7 |
| O-H | CC(=O)NC1CC(=O)N([O])C1 + [H] (hydrogen atom) | 80.0 |
| C-C | [CH3] (methyl radical) + O=[C]NC1CC(=O)N(O)C1 | 89.4 |
| C-H | CC(=O)NC1[CH]N(O)C(=O)C1 + [H] (hydrogen atom) | 93.3 |
| C-H | CC(=O)N[C]1CC(=O)N(O)C1 + [H] (hydrogen atom) | 93.9 |
| C-N | CC([NH])=O + O=C1C[CH]CN1O | 94.7 |
| C-H | CC(=O)NC1[CH]C(=O)N(O)C1 + [H] (hydrogen atom) | 95.7 |
| C-N | C[C]=O (acetyl radical) + [NH]C1CC(=O)N(O)C1 | 96.7 |
| C-H | [CH2]C(=O)NC1CC(=O)N(O)C1 + [H] (hydrogen atom) | 99.8 |
| N-H | CC(=O)[N]C1CC(=O)N(O)C1 + [H] (hydrogen atom) | 107.9 |

## O=[N+]([O-])COc1cccc(Br)c1

| bond | radicals formed | enthalpy of homolysis (kcal/mol) |
| --- | --- | --- |
| C-N | O=[N+][O-] + [CH2]Oc1cccc(Br)c1 | 57.2 |
| C-O | [CH2][N+](=O)[O-] + [O]c1cccc(Br)c1 | 65.9 |
| C-Br | O=[N+]([O-])COc1c[c]ccc1 + [Br] (bromine atom) | 81.8 |
| C-H | O=[N+]([O-])[CH]Oc1cccc(Br)c1 + [H] (hydrogen atom) | 94.9 |
| C-O | [O]C[N+](=O)[O-] + Brc1c[c]ccc1 | 100.6 |
| C-H | O=[N+]([O-])COc1c[c]cc(Br)c1 + [H] (hydrogen atom) | 113.2 |
| C-H | O=[N+]([O-])COc1[c]ccc(Br)c1 + [H] (hydrogen atom) | 113.3 |
| C-H | O=[N+]([O-])COc1[c]c(Br)ccc1 + [H] (hydrogen atom) | 113.9 |
| C-H | O=[N+]([O-])COc1cc[c]c(Br)c1 + [H] (hydrogen atom) | 115.2 |

## CSc1cc(C#N)nc(F)n1

| bond | radicals formed | enthalpy of homolysis (kcal/mol) |
| --- | --- | --- |
| C-S | [CH3] (methyl radical) + N#Cc1cc([S])nc(F)n1 | 79.7 |
| C-S | C[S] + N#Cc1c[c]nc(F)n1 | 88.2 |
| C-H | [CH2]Sc1cc(C#N)nc(F)n1 + [H] (hydrogen atom) | 95.8 |
| C-H | CSc1[c]c(C#N)nc(F)n1 + [H] (hydrogen atom) | 117.8 |
| C-C | CSc1c[c]nc(F)n1 + [C]#N | 124.5 |
| C-F | CSc1cc(C#N)n[c]n1 + [F] (fluorine atom) | 129.1 |